Computed effects of one substituent (isolated molecules, 298.15 K, ±0.03 eV)

Bond dissociation enthalpy:

substituent: molecule; product; bond dissociation enthalpy (eV)
chloromethyl: OCC(CCCl)c1ccncc1; [OH] + [CH2]C(CCCl)c1ccncc1; 4.098
hydroxy: OCC(CO)c1ccncc1; [OH] + [CH2]C(CO)c1ccncc1; 4.099
nitro: O=[N+]([O-])CC(CO)c1ccncc1; [CH2]C(C[N+](=O)[O-])c1ccncc1 + [OH]; 4.106
H: CC(CO)c1ccncc1; [CH2]C(C)c1ccncc1 + [OH]; 4.124
carboxymethyl: O=C(O)CCC(CO)c1ccncc1; [CH2]C(CCC(=O)O)c1ccncc1 + [OH]; 4.127
acetyl: CC(=O)CC(CO)c1ccncc1; [CH2]C(CC(C)=O)c1ccncc1 + [OH]; 4.137
methylsulfonyl: CS(=O)(=O)CC(CO)c1ccncc1; [CH2]C(CS(C)(=O)=O)c1ccncc1 + [OH]; 4.184

Imine formation with methylamine with CN:

substituent: molecule; product; reaction enthalpy (eV)
carboxy: O=C(O)CC(=O)c1cccc(CO)c1; CN=C(CC(=O)O)c1cccc(CO)c1 + O; -0.079
chloro: O=C(CCl)c1cccc(CO)c1; CN=C(CCl)c1cccc(CO)c1 + O; -0.054
trifluoromethyl: O=C(CC(F)(F)F)c1cccc(CO)c1; CN=C(CC(F)(F)F)c1cccc(CO)c1 + O; -0.053
nitro: O=C(C[N+](=O)[O-])c1cccc(CO)c1; CN=C(C[N+](=O)[O-])c1cccc(CO)c1 + O; -0.052
bromo: O=C(CBr)c1cccc(CO)c1; CN=C(CBr)c1cccc(CO)c1 + O; -0.046
methylsulfonyl: CS(=O)(=O)CC(=O)c1cccc(CO)c1; CN=C(CS(C)(=O)=O)c1cccc(CO)c1 + O; -0.044
fluoro: O=C(CF)c1cccc(CO)c1; CN=C(CF)c1cccc(CO)c1 + O; -0.041
vinyl: C=CCC(=O)c1cccc(CO)c1; C=CCC(=NC)c1cccc(CO)c1 + O; -0.040
methoxycarbonyl: COC(=O)CC(=O)c1cccc(CO)c1; CN=C(CC(=O)OC)c1cccc(CO)c1 + O; -0.034
ethynyl: C#CCC(=O)c1cccc(CO)c1; C#CCC(=NC)c1cccc(CO)c1 + O; -0.025
mercapto: O=C(CS)c1cccc(CO)c1; CN=C(CS)c1cccc(CO)c1 + O; -0.021
hydroxy: O=C(CO)c1cccc(CO)c1; CN=C(CO)c1cccc(CO)c1 + O; -0.013
cyano: N#CCC(=O)c1cccc(CO)c1; CN=C(CC#N)c1cccc(CO)c1 + O; -0.011
carbamoyl: NC(=O)CC(=O)c1cccc(CO)c1; CN=C(CC(N)=O)c1cccc(CO)c1 + O; -0.005
phenyl: O=C(Cc1ccccc1)c1cccc(CO)c1; CN=C(Cc1ccccc1)c1cccc(CO)c1 + O; -0.001
dimethylamino: CN(C)CC(=O)c1cccc(CO)c1; CN=C(CN(C)C)c1cccc(CO)c1 + O; 0.007
H: CC(=O)c1cccc(CO)c1; CN=C(C)c1cccc(CO)c1 + O; 0.008
acetoxy: CC(=O)OCC(=O)c1cccc(CO)c1; CN=C(COC(C)=O)c1cccc(CO)c1 + O; 0.010
isopropyl: CC(C)CC(=O)c1cccc(CO)c1; CN=C(CC(C)C)c1cccc(CO)c1 + O; 0.014
methoxy: COCC(=O)c1cccc(CO)c1; CN=C(COC)c1cccc(CO)c1 + O; 0.014
hydroxymethyl: O=C(CCO)c1cccc(CO)c1; CN=C(CCO)c1cccc(CO)c1 + O; 0.016
cyclopropyl: O=C(CC1CC1)c1cccc(CO)c1; CN=C(CC1CC1)c1cccc(CO)c1 + O; 0.022
tert-butyl: CC(C)(C)CC(=O)c1cccc(CO)c1; CN=C(CC(C)(C)C)c1cccc(CO)c1 + O; 0.025
ethyl: CCCC(=O)c1cccc(CO)c1; CCCC(=NC)c1cccc(CO)c1 + O; 0.026
methylthio: CSCC(=O)c1cccc(CO)c1; CN=C(CSC)c1cccc(CO)c1 + O; 0.040
methyl: CCC(=O)c1cccc(CO)c1; CCC(=NC)c1cccc(CO)c1 + O; 0.047
benzyl: O=C(CCc1ccccc1)c1cccc(CO)c1; CN=C(CCc1ccccc1)c1cccc(CO)c1 + O; 0.051
acetamido: CC(=O)NCC(=O)c1cccc(CO)c1; CN=C(CNC(C)=O)c1cccc(CO)c1 + O; 0.058
aminomethyl: NCCC(=O)c1cccc(CO)c1; CN=C(CCN)c1cccc(CO)c1 + O; 0.085
amino: NCC(=O)c1cccc(CO)c1; CN=C(CN)c1cccc(CO)c1 + O; 0.109

Proton affinity:

substituent: molecule; product; proton affinity (eV)
H: COC(=O)c1cccc([N+](=O)[O-])c1; C[OH+]C(=O)c1cccc([N+](=O)[O-])c1; 7.506
mercapto: O=C(OCS)c1cccc([N+](=O)[O-])c1; O=C([OH+]CS)c1cccc([N+](=O)[O-])c1; 7.532
hydroxy: O=C(OCO)c1cccc([N+](=O)[O-])c1; O=C([OH+]CO)c1cccc([N+](=O)[O-])c1; 7.535
ethynyl: C#CCOC(=O)c1cccc([N+](=O)[O-])c1; C#CC[OH+]C(=O)c1cccc([N+](=O)[O-])c1; 7.544
methylsulfonyl: CS(=O)(=O)COC(=O)c1cccc([N+](=O)[O-])c1; CS(=O)(=O)C[OH+]C(=O)c1cccc([N+](=O)[O-])c1; 7.572
methyl: CCOC(=O)c1cccc([N+](=O)[O-])c1; CC[OH+]C(=O)c1cccc([N+](=O)[O-])c1; 7.648
vinyl: C=CCOC(=O)c1cccc([N+](=O)[O-])c1; C=CC[OH+]C(=O)c1cccc([N+](=O)[O-])c1; 7.673
ethyl: CCCOC(=O)c1cccc([N+](=O)[O-])c1; CCC[OH+]C(=O)c1cccc([N+](=O)[O-])c1; 7.675
formyl: O=CCOC(=O)c1cccc([N+](=O)[O-])c1; O=CC[OH+]C(=O)c1cccc([N+](=O)[O-])c1; 7.745
carboxy: O=C(O)COC(=O)c1cccc([N+](=O)[O-])c1; O=C(O)C[OH+]C(=O)c1cccc([N+](=O)[O-])c1; 7.757
isopropyl: CC(C)COC(=O)c1cccc([N+](=O)[O-])c1; CC(C)C[OH+]C(=O)c1cccc([N+](=O)[O-])c1; 7.757
tert-butyl: CC(C)(C)COC(=O)c1cccc([N+](=O)[O-])c1; CC(C)(C)C[OH+]C(=O)c1cccc([N+](=O)[O-])c1; 7.764
cyclopropyl: O=C(OCC1CC1)c1cccc([N+](=O)[O-])c1; O=C([OH+]CC1CC1)c1cccc([N+](=O)[O-])c1; 7.830
acetyl: CC(=O)COC(=O)c1cccc([N+](=O)[O-])c1; CC(=O)C[OH+]C(=O)c1cccc([N+](=O)[O-])c1; 7.839
hydroxymethyl: O=C(OCCO)c1cccc([N+](=O)[O-])c1; O=C([OH+]CCO)c1cccc([N+](=O)[O-])c1; 7.849
methoxycarbonyl: COC(=O)COC(=O)c1cccc([N+](=O)[O-])c1; COC(=O)C[OH+]C(=O)c1cccc([N+](=O)[O-])c1; 7.957